Computed conformers (isolated molecules, atoms numbered as in the SMILES, hydrogens last, ±0.4 kJ/mol)

CO[C@]1(S(=O)(=O)c2nnsn2)CC[C@H]1C(N)=O:

conformer	shape	relative energy (kJ/mol)
1	C1-O2-C3-S4 -78°; O2-C3-S4-O5 60°; C3-S4-C7-N8 -77°; C13-C14-C15-N16 29°; C14-C15-N16-H26 21°; hydrogen bond N16-H···O6 2.27 Å	0.00
2	C1-O2-C3-S4 -77°; O2-C3-S4-O5 -164°; C3-S4-C7-N8 95°; C13-C14-C15-N16 29°; C14-C15-N16-H26 170°; hydrogen bond N16-H···O5 2.29 Å	1.25
3	C1-O2-C3-S4 -70°; O2-C3-S4-O5 66°; C3-S4-C7-N8 -67°; C13-C14-C15-N16 177°; C14-C15-N16-H26 -24°; hydrogen bond N16-H···O5 2.23 Å	9.55
4	C1-O2-C3-S4 -105°; O2-C3-S4-O5 -53°; C3-S4-C7-N8 -58°; C13-C14-C15-N16 -23°; C14-C15-N16-H26 173°	11.81

CO[C@]1(S(=O)(=O)c2nnsn2)CC[C@@H]1C(N)=O:

conformer	shape	relative energy (kJ/mol)
1	C1-O2-C3-S4 86°; O2-C3-S4-O5 158°; C3-S4-C7-N8 49°; C13-C14-C15-N16 164°; C14-C15-N16-H26 170°	0.00
2	C1-O2-C3-S4 86°; O2-C3-S4-O5 -67°; C3-S4-C7-N8 -122°; C13-C14-C15-N16 163°; C14-C15-N16-H26 14°	7.95
3	C1-O2-C3-S4 167°; O2-C3-S4-O5 -162°; C3-S4-C7-N8 -51°; C13-C14-C15-N16 -179°; C14-C15-N16-H26 16°; hydrogen bond N16-H···O6 2.16 Å	9.34
4	C1-O2-C3-S4 69°; O2-C3-S4-O5 -50°; C3-S4-C7-N8 -80°; C13-C14-C15-N16 -126°; C14-C15-N16-H26 172°; hydrogen bond N16-H···O2 2.00 Å	11.85

N#C[C@H](CCO)Cc1ccc(N)cc1:

conformer	shape	relative energy (kJ/mol)
1	C2-C3-C4-C5 61°; C3-C4-C5-O6 61°; C4-C5-O6-H20 -172°; C2-C3-C7-C8 67°; C3-C7-C8-C9 -80°	0.00
2	C2-C3-C4-C5 60°; C3-C4-C5-O6 61°; C4-C5-O6-H20 -172°; C2-C3-C7-C8 -63°; C3-C7-C8-C9 -84°	0.71
3	C2-C3-C4-C5 60°; C3-C4-C5-O6 60°; C4-C5-O6-H20 -173°; C2-C3-C7-C8 -174°; C3-C7-C8-C9 76°	1.26
4	C2-C3-C4-C5 174°; C3-C4-C5-O6 -54°; C4-C5-O6-H20 -177°; C2-C3-C7-C8 68°; C3-C7-C8-C9 -75°	4.13
5	C2-C3-C4-C5 54°; C3-C4-C5-O6 -82°; C4-C5-O6-H20 66°; C2-C3-C7-C8 -173°; C3-C7-C8-C9 -103°	4.61

COCC[C@H](CO)C(C)=O:

conformer	shape	relative energy (kJ/mol)
1	C1-O2-C3-C4 -166°; O2-C3-C4-C5 60°; C3-C4-C5-C6 61°; C4-C5-C6-O7 -73°; C5-C6-O7-H21 -63°; hydrogen bond O7-H···O10 2.04 Å	0.00
2	C1-O2-C3-C4 179°; O2-C3-C4-C5 -55°; C3-C4-C5-C6 -54°; C4-C5-C6-O7 -54°; C5-C6-O7-H21 -67°; hydrogen bond O7-H···O10 2.17 Å	0.44
3	C1-O2-C3-C4 -77°; O2-C3-C4-C5 -69°; C3-C4-C5-C6 62°; C4-C5-C6-O7 -79°; C5-C6-O7-H21 71°; hydrogen bond O7-H···O2 1.83 Å	1.86
4	C1-O2-C3-C4 177°; O2-C3-C4-C5 -78°; C3-C4-C5-C6 50°; C4-C5-C6-O7 52°; C5-C6-O7-H21 -76°; hydrogen bond O7-H···O2 1.94 Å	1.97
5	C1-O2-C3-C4 -178°; O2-C3-C4-C5 78°; C3-C4-C5-C6 -45°; C4-C5-C6-O7 -61°; C5-C6-O7-H21 76°; hydrogen bond O7-H···O2 2.04 Å	3.52

C=C(/C=C/C#CC)C(F)(F)F:

conformer	shape	relative energy (kJ/mol)
1	C1-C2-C3-C4 180°; C1-C2-C8-F9 -120°	0.00
2	C1-C2-C3-C4 -32°; C1-C2-C8-F9 -123°	6.08

C=C(/C=C\C#CC)C(F)(F)F:

conformer	shape	relative energy (kJ/mol)
1	C1-C2-C3-C4 -14°; C1-C2-C8-F9 -119°	0.00
2	C1-C2-C3-C4 -180°; C1-C2-C8-F9 -119°	8.54